# Computed reaction energies (gas phase, 298.15 K, ±3 kJ/mol)

reaction,heat of reaction (kJ/mol)
C=CCc1ccc(OC)cc1 ⇌ C#CCc1ccc(OC)cc1 + [H][H] (hydrogen),173.0
C#CC (propyne) + COc1ccc(C)cc1 ⇌ C#CCc1ccc(OC)cc1 + C (methane),-3.2
C#C (acetylene) + CCc1ccc(OC)cc1 ⇌ C#CCc1ccc(OC)cc1 + C (methane),-24.3
C#CCc1ccc(OC)c([N+](=O)[O-])c1 + O (water) ⇌ C#CCc1ccc(OC)cc1 + O[N+](=O)[O-] (nitric acid),103.9
CC(=O)OC1CCCC(Cl)([N+](=O)[O-])O1 + Cl (hydrogen chloride) ⇌ CC(=O)OC1CCCC([N+](=O)[O-])O1 + ClCl (chlorine),112.4
CC (ethane) + O=COC1CCCC([N+](=O)[O-])O1 ⇌ CC(=O)OC1CCCC([N+](=O)[O-])O1 + C (methane),-45.5
CC(=O)O (acetic acid) + O=[N+]([O-])C1CCCC(O)O1 ⇌ CC(=O)OC1CCCC([N+](=O)[O-])O1 + O (water),5.1
CC(=O)OC1CCCC(N)O1 + 2 O (water) ⇌ CC(=O)OC1CCCC([N+](=O)[O-])O1 + 3 [H][H] (hydrogen),467.1